## Tautomers (calculated, gas phase, 298.15 K, machine-learned potential, ±1.9 kJ/mol)

tautomer A: tautomer B | ΔH (A to B) (kJ/mol) | ΔG (A to B) (kJ/mol) | B at equilibrium (%)
Cc1ccc(CC(=O)OCCC#N)cc1: Cc1ccc(C=C(O)OCCC#N)cc1 | 99.3 | 96.6 | <1
Cc1ccc(CC(=O)OCS)cc1: Cc1ccc(C=C(O)OCS)cc1 | 97.2 | 96.9 | <1
Cc1ccc(COC(=O)C[N+](=O)[O-])cc1: Cc1ccc(COC(O)=C=[N+]([O-])O)cc1 | 243.9 | 242.7 | <1
Cc1ccc(COC(=O)C[N+](=O)[O-])cc1: Cc1ccc(COC(=O)C=[N+]([O-])O)cc1 | 45.9 | 46.8 | <1
Cc1ccc(COC(=O)C[N+](=O)[O-])cc1: Cc1ccc(COC(O)=C[N+](=O)[O-])cc1 | 42.4 | 47.5 | <1
N#CCC(=O)OCC(=O)O: N#CCC(=O)OC=C(O)O | 105.1 | 101.5 | <1
N#CCC(=O)OCC(=O)O: N#CC=C(O)OCC(=O)O | 79.1 | 82.2 | <1
N#CCC(=O)OCC(=O)O: N#CC=C(O)OC=C(O)O | 181.5 | 176.9 | <1
N#CCC(=O)OCC(N)=O: N#CCC(=O)OC=C(N)O | 101.8 | 102.2 | <1
N#CCC(=O)OCC(N)=O: N#CCC(=O)OCC(=N)O | 53.9 | 55.3 | <1
N#CCC(=O)OCC(N)=O: N#CC=C(O)OC=C(N)O | 176.4 | 178.3 | <1
N#CCC(=O)OCC(N)=O: N#CC=C(O)OCC(N)=O | 72.4 | 77.6 | <1
N#CCC(=O)OCC1CC1: N#CC=C(O)OCC1CC1 | 71.0 | 72.1 | <1
N#CCC(=O)OCC=O: N#CC=C(O)OCC=O | 73.6 | 74.7 | <1
N#CCC(=O)OCC=O: N#CC=C(O)OC=CO | 99.6 | 99.0 | <1
N#CCC(=O)OCC=O: N#CCC(=O)OC=CO | 27.0 | 25.8 | <1
N#CCC(=O)OCCN: N#CC=C(O)OCCN | 61.9 | 67.4 | <1